Conformers, calculated (gas phase, atoms numbered as in the SMILES, hydrogens last, ±0.004 eV)

CN[C@H]1c2cc(C(C)C)c(NN)c(S(C)(=O)=O)c2C[C@H]1C=O

conformer	shape	ΔE (eV)
1	C1-N2-C3-C4 178°; C5-C6-C7-C8 69°; C6-C10-N11-N12 73°; C10-N11-N12-H37 -98°; C10-C13-S14-C15 72°; hydrogen bond N2-H···O22 2.22 Å; hydrogen bond N11-H···O17 2.01 Å	0.000
2	C1-N2-C3-C4 85°; C5-C6-C7-C8 92°; C6-C10-N11-N12 -89°; C10-N11-N12-H37 30°; C10-C13-S14-C15 64°; hydrogen bond N2-H···O22 2.29 Å; hydrogen bond N12-H···O17 2.06 Å	0.051
3	C1-N2-C3-C4 -45°; C5-C6-C7-C8 -72°; C6-C10-N11-N12 -67°; C10-N11-N12-H37 -92°; C10-C13-S14-C15 -100°; hydrogen bond N11-H···O16 1.86 Å	0.053
4	C1-N2-C3-C4 172°; C5-C6-C7-C8 -111°; C6-C10-N11-N12 98°; C10-N11-N12-H37 -31°; C10-C13-S14-C15 -57°; hydrogen bond N12-H···O16 2.02 Å	0.104

CN[C@H]1c2cc(OC(F)(F)F)ccc2O[C@H](Cl)[C@@H]1S

conformer	shape	ΔE (eV)
1	C1-N2-C3-C4 -69°; C5-C6-O7-C8 -179°; C6-O7-C8-F9 -61°; C16-C18-S19-H30 -62°	0.000
2	C1-N2-C3-C4 -71°; C5-C6-O7-C8 2°; C6-O7-C8-F9 -62°; C16-C18-S19-H30 140°	0.056
3	C1-N2-C3-C4 -71°; C5-C6-O7-C8 179°; C6-O7-C8-F9 -60°; C16-C18-S19-H30 140°	0.070
4	C1-N2-C3-C4 -52°; C5-C6-O7-C8 1°; C6-O7-C8-F9 61°; C16-C18-S19-H30 -167°	0.110

CN[C@H]1c2cc(OC(F)(F)F)ccc2O[C@@H](Cl)[C@H]1S

conformer	shape	ΔE (eV)
1	C1-N2-C3-C4 76°; C5-C6-O7-C8 -92°; C6-O7-C8-F9 180°; C16-C18-S19-H30 90°	0.000
2	C1-N2-C3-C4 76°; C5-C6-O7-C8 2°; C6-O7-C8-F9 -62°; C16-C18-S19-H30 89°	0.024
3	C1-N2-C3-C4 75°; C5-C6-O7-C8 -177°; C6-O7-C8-F9 -62°; C16-C18-S19-H30 90°	0.038
4	C1-N2-C3-C4 174°; C5-C6-O7-C8 -1°; C6-O7-C8-F9 -60°; C16-C18-S19-H30 57°	0.077
5	C1-N2-C3-C4 174°; C5-C6-O7-C8 -176°; C6-O7-C8-F9 178°; C16-C18-S19-H30 56°	0.089

CN[C@H]1c2cncc(OC(F)(F)F)c2C[C@@H]1C(F)F

conformer	shape	ΔE (eV)
1	C1-N2-C3-C4 165°; C7-C8-O9-C10 -85°; C8-O9-C10-F11 64°; C15-C16-C17-F18 -179°	0.000
2	C1-N2-C3-C4 180°; C7-C8-O9-C10 -89°; C8-O9-C10-F11 62°; C15-C16-C17-F18 57°	0.013
3	C1-N2-C3-C4 85°; C7-C8-O9-C10 0°; C8-O9-C10-F11 61°; C15-C16-C17-F18 60°	0.026
4	C1-N2-C3-C4 165°; C7-C8-O9-C10 -2°; C8-O9-C10-F11 -179°; C15-C16-C17-F18 -180°	0.032
5	C1-N2-C3-C4 -68°; C7-C8-O9-C10 -2°; C8-O9-C10-F11 -60°; C15-C16-C17-F18 -62°	0.036